Calculated conformers (gas phase, atoms numbered as in the SMILES, hydrogens last, ±0.4 kJ/mol)

**COc1coc(C)n1**

conformer  shape             relative energy (kJ/mol)
1          C1-O2-C3-C4 179°  0.00
2          C1-O2-C3-C4 0°    0.13

**COc1coc(C2CC2)n1**

conformer  shape                                 relative energy (kJ/mol)
1          C1-O2-C3-C4 0°; O5-C6-C7-C8 146°      0.00
2          C1-O2-C3-C4 -178°; O5-C6-C7-C8 -147°  0.29
3          C1-O2-C3-C4 -179°; O5-C6-C7-C8 35°    1.44

**COc1coc(C=O)n1**

conformer  shape                               relative energy (kJ/mol)
1          C1-O2-C3-C4 -180°; O5-C6-C7-O8 1°   0.00
2          C1-O2-C3-C4 0°; O5-C6-C7-O8 0°      2.44
3          C1-O2-C3-C4 179°; O5-C6-C7-O8 180°  5.66
4          C1-O2-C3-C4 0°; O5-C6-C7-O8 180°    11.04

**COc1coc(CN)n1**

conformer  shape                                                  relative energy (kJ/mol)
1          C1-O2-C3-C4 0°; O5-C6-C7-N8 180°; C6-C7-N8-H16 -58°    0.00
2          C1-O2-C3-C4 -180°; O5-C6-C7-N8 180°; C6-C7-N8-H16 58°  0.77
3          C1-O2-C3-C4 0°; O5-C6-C7-N8 114°; C6-C7-N8-H16 57°     7.18

**COc1coc(N)n1**

conformer  shape                                relative energy (kJ/mol)
1          C1-O2-C3-C4 -1°; O5-C6-N7-H13 -30°   0.00
2          C1-O2-C3-C4 178°; O5-C6-N7-H13 162°  1.19

**COc1coc(SC)n1**

conformer  shape                                relative energy (kJ/mol)
1          C1-O2-C3-C4 0°; O5-C6-S7-C8 180°     0.00
2          C1-O2-C3-C4 180°; O5-C6-S7-C8 -180°  1.00
3          C1-O2-C3-C4 180°; O5-C6-S7-C8 -1°    6.14
4          C1-O2-C3-C4 -1°; O5-C6-S7-C8 0°      7.47